# Conformers, calculated (gas phase, atoms numbered as in the SMILES, hydrogens last, ±0.1 kcal/mol)

## CC(=O)NCO/C=C\C#N

conformer,shape,relative energy (kcal/mol)
1,C1-C2-N4-C5 -177°; C2-N4-C5-O6 -86°; N4-C5-O6-C7 -75°; C5-O6-C7-C8 3°,0.00
2,C1-C2-N4-C5 -176°; C2-N4-C5-O6 93°; N4-C5-O6-C7 -77°; C5-O6-C7-C8 171°,0.23
3,C1-C2-N4-C5 -176°; C2-N4-C5-O6 93°; N4-C5-O6-C7 -76°; C5-O6-C7-C8 171°,0.26
4,C1-C2-N4-C5 -5°; C2-N4-C5-O6 -74°; N4-C5-O6-C7 -74°; C5-O6-C7-C8 -1°,2.60
5,C1-C2-N4-C5 -174°; C2-N4-C5-O6 84°; N4-C5-O6-C7 -171°; C5-O6-C7-C8 -9°,2.92

## CC(=O)NCO/C=C/C(C)C

conformer,shape,relative energy (kcal/mol)
1,C1-C2-N4-C5 169°; C2-N4-C5-O6 -90°; N4-C5-O6-C7 -73°; C5-O6-C7-C8 -3°; C7-C8-C9-C10 -119°,0.00
2,C1-C2-N4-C5 -16°; C2-N4-C5-O6 -74°; N4-C5-O6-C7 -179°; C5-O6-C7-C8 -1°; C7-C8-C9-C10 -119°,0.68
3,C1-C2-N4-C5 -15°; C2-N4-C5-O6 -72°; N4-C5-O6-C7 -74°; C5-O6-C7-C8 -3°; C7-C8-C9-C10 -119°,0.83
4,C1-C2-N4-C5 -14°; C2-N4-C5-O6 -72°; N4-C5-O6-C7 -74°; C5-O6-C7-C8 -2°; C7-C8-C9-C10 1°,1.44
5,C1-C2-N4-C5 179°; C2-N4-C5-O6 178°; N4-C5-O6-C7 179°; C5-O6-C7-C8 1°; C7-C8-C9-C10 -118°,1.70

## CC(=O)NCO/C=C\C(C)C

conformer,shape,relative energy (kcal/mol)
1,C1-C2-N4-C5 -173°; C2-N4-C5-O6 98°; N4-C5-O6-C7 -71°; C5-O6-C7-C8 168°; C7-C8-C9-C10 106°,0.00
2,C1-C2-N4-C5 171°; C2-N4-C5-O6 -96°; N4-C5-O6-C7 70°; C5-O6-C7-C8 -163°; C7-C8-C9-C10 -112°,0.02
3,C1-C2-N4-C5 -20°; C2-N4-C5-O6 -66°; N4-C5-O6-C7 -69°; C5-O6-C7-C8 125°; C7-C8-C9-C10 -118°,1.83
4,C1-C2-N4-C5 -16°; C2-N4-C5-O6 -73°; N4-C5-O6-C7 -178°; C5-O6-C7-C8 -158°; C7-C8-C9-C10 -114°,3.16
5,C1-C2-N4-C5 16°; C2-N4-C5-O6 73°; N4-C5-O6-C7 -178°; C5-O6-C7-C8 174°; C7-C8-C9-C10 -116°,3.21

## CC(=O)NCO/C=C/[N+](=O)[O-]

conformer,shape,relative energy (kcal/mol)
1,C1-C2-N4-C5 -178°; C2-N4-C5-O6 -118°; N4-C5-O6-C7 75°; C5-O6-C7-C8 1°; C7-C8-N9-O10 179°,0.00
2,C1-C2-N4-C5 178°; C2-N4-C5-O6 -98°; N4-C5-O6-C7 71°; C5-O6-C7-C8 -175°; C7-C8-N9-O10 -180°,0.62
3,C1-C2-N4-C5 179°; C2-N4-C5-O6 97°; N4-C5-O6-C7 -73°; C5-O6-C7-C8 173°; C7-C8-N9-O10 -1°,0.64
4,C1-C2-N4-C5 -176°; C2-N4-C5-O6 97°; N4-C5-O6-C7 -72°; C5-O6-C7-C8 171°; C7-C8-N9-O10 178°,0.64
5,C1-C2-N4-C5 -13°; C2-N4-C5-O6 -76°; N4-C5-O6-C7 180°; C5-O6-C7-C8 0°; C7-C8-N9-O10 180°,2.90